# Calculated bond strengths of NC(=O)C(O)S (isolated molecules, 298.15 K, ±0.4 kcal/mol)

| bond | radicals formed | bond dissociation enthalpy (kcal/mol) |
| --- | --- | --- |
| C-N | [NH2] + O=[C]C(O)S | 102.7 |
| C-C | N[C]=O + O[CH]S | 81.9 |
| C-O | NC(=O)[CH]S + [OH] | 82.7 |
| C-S | NC(=O)[CH]O + [SH] | 61.1 |
| N-H | [NH]C(=O)C(O)S + [H] | 113.9 |
| C-H | NC(=O)[C](O)S + [H] | 82.8 |
| O-H | NC(=O)C([O])S + [H] | 105.1 |
| S-H | NC(=O)C(O)[S] + [H] | 87.5 |